Computed geometry (gas phase, Å, at the energy minimum):

49
C16H25N3O4S
N -1.371 0.600 -0.139
C -2.947 2.752 -1.424
H 2.112 -2.562 1.639
H 6.332 -2.789 -0.845
C 2.709 -0.594 0.030
C 0.685 -0.058 -1.210
H 1.778 -1.143 2.658
C -4.241 1.042 2.055
H -2.025 2.441 -1.916
C -5.287 0.187 1.352
H -5.863 -0.318 -0.672
H 4.898 -2.618 0.221
H -3.484 -0.974 -0.446
O -2.991 2.317 -0.075
H -3.796 2.379 -1.998
C 2.567 -1.724 2.163
C -3.750 0.067 -0.641
H 0.899 0.270 -3.309
H -5.448 1.371 -0.434
O 5.511 -0.778 -2.680
N -2.883 0.782 1.569
H -6.287 0.458 1.695
H -2.989 3.836 -1.389
N 3.370 -0.936 1.240
H 4.703 -3.143 -1.494
C 2.786 -0.170 -2.365
C -5.171 0.350 -0.160
S 5.168 -0.850 -1.290
C 3.429 -0.491 -1.173
H 3.127 0.869 2.330
H -4.448 2.099 1.894
H 0.756 -0.488 0.891
H -2.641 -0.181 1.778
H 3.375 -0.118 -3.269
H -5.129 -0.864 1.616
O -1.401 -0.055 -2.333
C 3.926 0.234 1.925
C 5.274 -2.539 -0.794
H -3.653 0.213 -1.712
H -0.756 0.956 0.576
C -0.801 0.160 -1.295
O 5.899 -0.055 -0.347
H 4.541 0.807 1.242
H -4.243 0.866 3.130
C -2.760 0.943 0.127
H 3.224 -2.112 2.939
C 1.331 -0.378 -0.017
C 1.416 0.045 -2.388
H 4.552 -0.109 2.748
SMILES: CO[C@]1(NC(=O)c2ccc(S(C)(=O)=O)c(N(C)C)c2)CCCCN1